# Electron affinities of radicals (calculated, isolated molecules, 298.15 K, ±0.5 kcal/mol)

| radical | anion | electron affinity (kcal/mol) |
| --- | --- | --- |
| [NH]Cc1ccc(C2CC2)cc1 | [NH-]Cc1ccc(C2CC2)cc1 | 22.2 |
| [NH]Cc1ccc(CN)cc1 | [NH-]Cc1ccc(CN)cc1 | 24.8 |
| [NH]Cc1ccc(CO)cc1 | [NH-]Cc1ccc(CO)cc1 | 26.3 |
| [NH]Cc1ccc(Br)cc1 | [NH-]Cc1ccc(Br)cc1 | 29.0 |
| [NH]Cc1ccc(-c2ccc(C(F)(F)F)cc2)cc1 | [NH-]Cc1ccc(-c2ccc(C(F)(F)F)cc2)cc1 | 29.3 |
| [NH]Cc1ccc(C(F)(F)F)cc1 | [NH-]Cc1ccc(C(F)(F)F)cc1 | 31.2 |
| [NH]Cc1ccc(C=O)cc1 | [NH-]Cc1ccc(C=O)cc1 | 32.3 |
| NCc1ccc(C[O])cc1 | NCc1ccc(C[O-])cc1 | 51.0 |
| [NH]C(=O)c1ccc([N+](=O)[O-])cc1 | [NH-]C(=O)c1ccc([N+](=O)[O-])cc1 | 82.2 |